Tautomeric equilibria, calculated (isolated molecules, 298.15 K, machine-learned potential, ±3 kJ/mol)

tautomer A	tautomer B	ΔH (A to B) (kJ/mol)	ΔG (A to B) (kJ/mol)
CN(C)C=C(O)Nc1cccc(CN)c1	CN(C)CC(=O)Nc1cccc(CN)c1	-96	-95
CN(C)CC(O)=Nc1cccc(CN)c1	CN(C)CC(=O)Nc1cccc(CN)c1	-57	-57
CN(C)CC(O)=Nc1cccc(CO)c1	CN(C)CC(=O)Nc1cccc(CO)c1	-56	-56
CN(C)C=C(O)Nc1cccc(CO)c1	CN(C)CC(=O)Nc1cccc(CO)c1	-96	-95
CN(C)C=C(O)Nc1cccc(N(C)C)c1	CN(C)CC(=O)Nc1cccc(N(C)C)c1	-97	-96
CN(C)CC(O)=Nc1cccc(N(C)C)c1	CN(C)CC(=O)Nc1cccc(N(C)C)c1	-61	-61
CN(C)C=C(O)N=C1C=CC=C(O)C1	CN(C)CC(=O)Nc1cccc(O)c1	-189	-186
CN(C)CC(O)=NC1=CC(=O)CC=C1	CN(C)CC(=O)Nc1cccc(O)c1	-122	-118
CN(C)C=C(O)N=C1C=CCC(=O)C1	CN(C)CC(=O)Nc1cccc(O)c1	-169	-164
CN(C)C=C(O)N=C1C=CCC(O)=C1	CN(C)CC(=O)Nc1cccc(O)c1	-175	-173